Conformers (calculated, isolated molecules, atoms numbered as in the SMILES, hydrogens last, from a machine-learned potential, ±0.004 eV):

COC[C@@](O)(C#N)C[C@@H]1CO1

conformer  shape                                                                                                                       ΔE (eV)
1          C1-O2-C3-C4 -178°; O2-C3-C4-O5 -52°; C3-C4-O5-H17 44°; C3-C4-C8-C9 -62°; C4-C8-C9-C10 147°; hydrogen bond O5-H···O2 2.14 Å  0.000
2          C1-O2-C3-C4 175°; O2-C3-C4-O5 55°; C3-C4-O5-H17 -40°; C3-C4-C8-C9 -63°; C4-C8-C9-C10 148°; hydrogen bond O5-H···O2 2.14 Å   0.050
3          C1-O2-C3-C4 173°; O2-C3-C4-O5 174°; C3-C4-O5-H17 -85°; C3-C4-C8-C9 52°; C4-C8-C9-C10 125°; hydrogen bond O5-H···O11 1.97 Å  0.062
4          C1-O2-C3-C4 -180°; O2-C3-C4-O5 -52°; C3-C4-O5-H17 44°; C3-C4-C8-C9 -62°; C4-C8-C9-C10 -90°; hydrogen bond O5-H···O2 2.16 Å  0.084
5          C1-O2-C3-C4 -179°; O2-C3-C4-O5 -54°; C3-C4-O5-H17 46°; C3-C4-C8-C9 63°; C4-C8-C9-C10 -99°; hydrogen bond O5-H···O2 2.19 Å   0.100

COC[C@@](O)(C#N)C[C@H]1CO1

conformer  shape                                                                                                                          ΔE (eV)
1          C1-O2-C3-C4 178°; O2-C3-C4-O5 -54°; C3-C4-O5-H17 43°; C3-C4-C8-C9 60°; C4-C8-C9-C10 -151°; hydrogen bond O5-H···O2 2.16 Å      0.000
2          C1-O2-C3-C4 -94°; O2-C3-C4-O5 69°; C3-C4-O5-H17 -158°; C3-C4-C8-C9 -175°; C4-C8-C9-C10 -130°; hydrogen bond O5-H···O11 1.94 Å  0.033
3          C1-O2-C3-C4 178°; O2-C3-C4-O5 -54°; C3-C4-O5-H17 45°; C3-C4-C8-C9 179°; C4-C8-C9-C10 93°; hydrogen bond O5-H···O2 2.18 Å       0.034
4          C1-O2-C3-C4 -179°; O2-C3-C4-O5 -53°; C3-C4-O5-H17 45°; C3-C4-C8-C9 -63°; C4-C8-C9-C10 96°; hydrogen bond O5-H···O2 2.17 Å      0.082

COC[C@@](O)(C#N)Cc1ccc(C(F)(F)F)cc1

conformer  shape                                                                                                                        ΔE (eV)
1          C1-O2-C3-C4 -179°; O2-C3-C4-O5 -53°; C3-C4-O5-H24 45°; C3-C4-C8-C9 -57°; C4-C8-C9-C10 -83°; hydrogen bond O5-H···O2 2.17 Å   0.000
2          C1-O2-C3-C4 -178°; O2-C3-C4-O5 -52°; C3-C4-O5-H24 45°; C3-C4-C8-C9 -55°; C4-C8-C9-C10 -79°; hydrogen bond O5-H···O2 2.15 Å   0.001
3          C1-O2-C3-C4 -177°; O2-C3-C4-O5 60°; C3-C4-O5-H24 -45°; C3-C4-C8-C9 -54°; C4-C8-C9-C10 96°; hydrogen bond O5-H···O2 2.24 Å    0.011
4          C1-O2-C3-C4 177°; O2-C3-C4-O5 -53°; C3-C4-O5-H24 43°; C3-C4-C8-C9 57°; C4-C8-C9-C10 77°; hydrogen bond O5-H···O2 2.16 Å      0.015
5          C1-O2-C3-C4 -179°; O2-C3-C4-O5 -53°; C3-C4-O5-H24 46°; C3-C4-C8-C9 -179°; C4-C8-C9-C10 -86°; hydrogen bond O5-H···O2 2.18 Å  0.021

COC[C@@](O)(C#N)c1ccc(N)cc1

conformer  shape                                                                                                                         ΔE (eV)
1          C1-O2-C3-C4 177°; O2-C3-C4-O5 -53°; C3-C4-O5-H20 43°; C3-C4-C8-C9 92°; C10-C11-N12-H23 157°; hydrogen bond O5-H···O2 2.15 Å   0.000
2          C1-O2-C3-C4 -102°; O2-C3-C4-O5 -49°; C3-C4-O5-H20 40°; C3-C4-C8-C9 -84°; C10-C11-N12-H23 27°; hydrogen bond O5-H···O2 2.15 Å  0.027
3          C1-O2-C3-C4 177°; O2-C3-C4-O5 -178°; C3-C4-O5-H20 -173°; C3-C4-C8-C9 -101°; C10-C11-N12-H23 157°                              0.095
4          C1-O2-C3-C4 100°; O2-C3-C4-O5 51°; C3-C4-O5-H20 -36°; C3-C4-C8-C9 111°; C10-C11-N12-H23 156°; hydrogen bond O5-H···O2 2.11 Å  0.099

COC[C@@](O)(Cl)C#N

conformer  shape                                                                                 ΔE (eV)
1          C1-O2-C3-C4 178°; O2-C3-C4-O5 -49°; C3-C4-O5-H14 41°; hydrogen bond O5-H···O2 2.10 Å  0.000
2          C1-O2-C3-C4 180°; O2-C3-C4-O5 52°; C3-C4-O5-H14 -38°; hydrogen bond O5-H···O2 2.11 Å  0.054
3          C1-O2-C3-C4 -91°; O2-C3-C4-O5 68°; C3-C4-O5-H14 -175°                                 0.055
4          C1-O2-C3-C4 -178°; O2-C3-C4-O5 177°; C3-C4-O5-H14 -179°                               0.064
5          C1-O2-C3-C4 180°; O2-C3-C4-O5 66°; C3-C4-O5-H14 -173°                                 0.070

COCC[C@@](C)(O)C#N

conformer  shape                                                                                                     ΔE (eV)
1          C1-O2-C3-C4 -174°; O2-C3-C4-C5 57°; C3-C4-C5-C6 172°; C4-C5-O7-H20 43°; hydrogen bond O7-H···O2 1.90 Å    0.000
2          C1-O2-C3-C4 178°; O2-C3-C4-C5 -65°; C3-C4-C5-C6 75°; C4-C5-O7-H20 -172°                                   0.173
3          C1-O2-C3-C4 -175°; O2-C3-C4-C5 -45°; C3-C4-C5-C6 -154°; C4-C5-O7-H20 65°; hydrogen bond O7-H···O2 2.14 Å  0.176
4          C1-O2-C3-C4 -80°; O2-C3-C4-C5 -57°; C3-C4-C5-C6 -59°; C4-C5-O7-H20 -47°; hydrogen bond O7-H···O2 1.93 Å   0.187
5          C1-O2-C3-C4 -178°; O2-C3-C4-C5 -177°; C3-C4-C5-C6 -178°; C4-C5-O7-H20 -178°                               0.190